Heats of reaction (calculated, gas phase, 298.15 K, machine-learned potential, ±0.02 eV)

| reaction | type | ΔH (eV) | ΔG (eV) | log10 K |
| --- | --- | --- | --- | --- |
| NNC1CCC1 + hydrogen ([H][H]) ⇌ CCCCNN | opening of the four-membered ring with hydrogen | -1.393 | -1.094 | 18.5 |
| NNC1CCC1 + chlorine (ClCl) ⇌ NNC1CCC1Cl + hydrogen chloride (Cl) | chlorination of a saturated carbon | -1.446 | -1.425 | 24.1 |